Electron affinities of radicals (calculated, gas phase, 298.15 K, machine-learned potential, ±0.018 eV):

radical,anion,electron affinity (eV)
COC(=N)C[O],COC(=N)C[O-],2.396